Bonds broken and formed (computed, isolated molecules, 298.15 K, bond dissociation enthalpies in kJ/mol, ±2 kJ/mol)

CC(=O)ON1CC(O)CC1=O + BrBr -> CC(=O)OBr + O=C1CC(O)CN1Br; broken O-N in CC(=O)ON1CC(O)CC1=O 255, Br-Br in BrBr 192; formed O-Br in CC(=O)OBr 178, N-Br in O=C1CC(O)CN1Br 228; ΔH 447 - 406 = 41 kJ/mol